Geometry and vibrations (computed, gas phase, Å, at the energy minimum)

**COC(CCO)(Cc1ccc(C#N)cc1)OC, C13H17NO3**

Frequencies (harmonic, cm-1): 30, 48, 68, 78, 105, 117, 128, 141, 164, 178, 197, 209, 242, 255, 261, 286, 311, 357, 371, 400, 411, 438, 482, 519, 542, 550, 569, 636, 657, 705, 744, 759, 840, 857, 858, 866, 890, 953, 981, 986, 998, 1043, 1044, 1098, 1104, 1120, 1132, 1155, 1175, 1182, 1185, 1200, 1214, 1220, 1224, 1238, 1261, 1273, 1297, 1325, 1338, 1355, 1367, 1411, 1446, 1460, 1466, 1472, 1478, 1483, 1507, 1512, 1522, 1525, 1527, 1548, 1610, 1659, 2278, 3023, 3028, 3029, 3065, 3070, 3085, 3099, 3100, 3117, 3137, 3139, 3142, 3196, 3198, 3211, 3212, 3854
Zero-point energy: 7.709 eV
Entropy at 298.15 K (vibrations below 60 cm^-1 counted as 60): 558.7 J/(mol K)
Rotational constants (GHz): 0.856, 0.261, 0.229

34
COC(CCO)(Cc1ccc(C#N)cc1)OC
C 2.607 -3.455 -2.999
C -0.595 0.731 -0.733
C 2.371 -1.158 -2.180
N 3.259 -4.302 -3.447
H -1.349 -1.796 -1.370
H -0.154 1.701 -0.947
H -2.137 -0.058 2.870
C 1.592 -0.148 -1.631
O -1.514 1.715 1.296
H 0.023 -3.602 -2.356
H -2.633 -1.641 2.239
O -1.483 -0.586 0.968
C -1.813 -0.931 2.302
O 1.733 2.367 0.402
H -1.589 0.689 -1.178
H 3.412 -0.985 -2.411
H 0.544 2.714 2.068
C -2.803 1.909 0.739
H 1.204 -0.116 1.145
C 0.246 -0.365 -1.331
H -0.976 -1.407 2.813
H -2.749 2.363 -0.251
H -3.324 2.587 1.408
C 1.238 1.968 1.680
C -0.776 0.626 0.787
H 2.122 3.238 0.495
C 0.535 0.631 1.572
H -3.353 0.969 0.676
H 2.030 0.815 -1.415
H 2.069 1.863 2.382
H 0.310 0.324 2.594
C 1.805 -2.406 -2.439
C 0.458 -2.635 -2.150
C -0.309 -1.618 -1.602

**COc1ccc(C=C=CC2CCC2)cc1, C14H16O**

Frequencies (harmonic, cm-1): 25, 32, 38, 76, 102, 116, 175, 192, 230, 262, 315, 327, 359, 377, 419, 434, 491, 529, 566, 610, 646, 670, 720, 759, 762, 770, 799, 824, 848, 850, 897, 913, 938, 947, 954, 967, 981, 1028, 1032, 1065, 1084, 1122, 1128, 1156, 1183, 1193, 1202, 1214, 1226, 1244, 1255, 1259, 1273, 1276, 1285, 1301, 1337, 1343, 1368, 1435, 1471, 1480, 1483, 1491, 1506, 1517, 1518, 1554, 1628, 1662, 2007, 3021, 3043, 3059, 3063, 3068, 3088, 3116, 3122, 3122, 3135, 3140, 3157, 3175, 3178, 3204, 3219
Zero-point energy: 7.139 eV
Entropy at 298.15 K (vibrations below 60 cm^-1 counted as 60): 501.0 J/(mol K)
Rotational constants (GHz): 1.458, 0.234, 0.217

31
COc1ccc(C=C=CC2CCC2)cc1
C 0.218 0.771 -2.924
C -1.883 0.364 5.314
H -0.568 1.157 -3.567
H -1.205 -0.343 -0.324
H 1.802 -0.982 -1.524
C -1.413 0.282 3.001
C 0.517 1.762 -0.516
H 0.732 2.687 1.983
H 0.009 -1.994 -4.623
O -2.072 -0.259 4.060
C 0.416 -1.741 -3.647
C -1.021 0.137 0.628
C 0.366 1.284 -1.730
H 3.145 -0.644 -2.634
H -0.342 -1.907 -2.882
C -0.556 1.373 3.078
H -2.311 -1.182 1.729
H 1.513 -0.033 -4.411
C 2.122 -1.005 -2.566
H -0.836 0.327 5.621
C 1.061 -0.341 -3.465
H -0.361 1.868 4.016
H 1.752 -3.241 -2.601
C -0.153 1.238 0.683
H 1.178 2.610 -0.370
C 0.065 1.838 1.917
C 1.770 -2.355 -3.230
H -2.487 -0.195 6.020
C -1.641 -0.335 1.766
H -2.217 1.403 5.292
H 2.400 -2.545 -4.097